Enthalpies of homolysis, calculated (gas phase, 298.15 K, some bonds left out, ±0.5 kcal/mol)

CC1CC(Br)(CO)NO1:

bond: radicals formed | enthalpy of homolysis (kcal/mol)
C-C: [CH3] + OCC1(Br)C[CH]ON1 | 87.5
C-Br: CC1C[C](CO)NO1 + [Br] | 68.9
C-C: CC1C[C](Br)NO1 + [CH2]O | 86.1
C-H: [CH2]C1CC(Br)(CO)NO1 + [H] | 103.1
C-H: C[C]1CC(Br)(CO)NO1 + [H] | 94.0
C-H: CC1[CH]C(Br)(CO)NO1 + [H] | 97.1
O-H: CC1CC(Br)(C[O])NO1 + [H] | 107.9
N-H: CC1CC(Br)(CO)[N]O1 + [H] | 78.1

CC1CC(C(=O)OCBr)CCN1:

C-C: [CH3] + O=C(OCBr)C1C[CH]NCC1 | 83.9
C-C: CC1C[CH]CCN1 + O=[C]OCBr | 94.9
C-O: CC1CC([C]=O)CCN1 + [O]CBr | 96.8
C-O: CC1CC(C([O])=O)CCN1 + [CH2]Br | 86.7
C-Br: [CH2]OC(=O)C1CCNC(C)C1 + [Br] | 68.5
C-H: [CH2]C1CC(C(=O)OCBr)CCN1 + [H] | 102.3
C-H: C[C]1CC(C(=O)OCBr)CCN1 + [H] | 91.2
C-H: CC1[CH]C(C(=O)OCBr)CCN1 + [H] | 101.7
C-H: CC1C[C](C(=O)OCBr)CCN1 + [H] | 90.4
C-H: CC1CC(C(=O)O[CH]Br)CCN1 + [H] | 99.5
C-H: CC1CC(C(=O)OCBr)[CH]CN1 + [H] | 101.6
C-H: CC1CC(C(=O)OCBr)C[CH]N1 + [H] | 92.0
N-H: CC1CC(C(=O)OCBr)CC[N]1 + [H] | 96.1

CC1CC(C(C)(C)C)CC1(OCc1nnno1)P(C)C:

C-C: [CH3] + CP(C)C1(OCc2nnno2)[CH]CC(C(C)(C)C)C1 | 84.2
C-C: CC1C[CH]CC1(OCc1nnno1)P(C)C + C[C](C)C | 83.7
C-C: C[C](C)C1CC(C)C(OCc2nnno2)(P(C)C)C1 + [CH3] | 86.6
C-O: CC1CC(C(C)(C)C)C[C]1P(C)C + [O]Cc1nnno1 | 80.4
C-O: CC1CC(C(C)(C)C)CC1([O])P(C)C + [CH2]c1nnno1 | 63.1
C-P: CC1CC(C(C)(C)C)C[C]1OCc1nnno1 + C[P]C | 63.8
C-P: C[P]C1(OCc2nnno2)CC(C(C)(C)C)CC1C + [CH3] | 73.5
C-H: [CH2]C1CC(C(C)(C)C)CC1(OCc1nnno1)P(C)C + [H] | 100.3
C-H: C[C]1CC(C(C)(C)C)CC1(OCc1nnno1)P(C)C + [H] | 91.4
C-H: CC1[CH]C(C(C)(C)C)CC1(OCc1nnno1)P(C)C + [H] | 96.7
C-H: CC1C[C](C(C)(C)C)CC1(OCc1nnno1)P(C)C + [H] | 95.1
C-H: [CH2]C(C)(C)C1CC(C)C(OCc2nnno2)(P(C)C)C1 + [H] | 101.9
C-H: CC1CC(C(C)(C)C)[CH]C1(OCc1nnno1)P(C)C + [H] | 94.5
C-H: CC1CC(C(C)(C)C)CC1(O[CH]c1nnno1)P(C)C + [H] | 83.4
C-H: [CH2]P(C)C1(OCc2nnno2)CC(C(C)(C)C)CC1C + [H] | 96.5